**Conformers of COC/C=C\[C@H]1C[C@@H]1C(=O)OC, computed (isolated molecules, atoms numbered as in the SMILES, hydrogens last, from a machine-learned potential, ±0.004 eV)**

conformer: shape | relative energy (eV)
- 1: C1-O2-C3-C4 -180°; O2-C3-C4-C5 -168°; C4-C5-C6-C7 152°; C7-C8-C9-O10 -30°; C8-C9-O11-C12 180° | 0.000
- 2: C1-O2-C3-C4 180°; O2-C3-C4-C5 3°; C4-C5-C6-C7 150°; C7-C8-C9-O10 -27°; C8-C9-O11-C12 180° | 0.031
- 3: C1-O2-C3-C4 -177°; O2-C3-C4-C5 -105°; C4-C5-C6-C7 45°; C7-C8-C9-O10 -31°; C8-C9-O11-C12 180° | 0.033
- 4: C1-O2-C3-C4 -71°; O2-C3-C4-C5 119°; C4-C5-C6-C7 61°; C7-C8-C9-O10 -32°; C8-C9-O11-C12 -180° | 0.064
- 5: C1-O2-C3-C4 76°; O2-C3-C4-C5 125°; C4-C5-C6-C7 -135°; C7-C8-C9-O10 -34°; C8-C9-O11-C12 -180° | 0.110